# Conformers, computed (gas phase, atoms numbered as in the SMILES, hydrogens last, ±0.004 eV)

## C=C(/C=C/S)C(=O)OC

conformer,shape,ΔE (eV)
1,C1-C2-C3-C4 179°; C3-C4-S5-H14 -172°; C1-C2-C6-O7 173°; C2-C6-O8-C9 179°,0.000
2,C1-C2-C3-C4 -30°; C3-C4-S5-H14 -4°; C1-C2-C6-O7 -171°; C2-C6-O8-C9 -179°,0.037
3,C1-C2-C3-C4 30°; C3-C4-S5-H14 -156°; C1-C2-C6-O7 171°; C2-C6-O8-C9 179°,0.049
4,C1-C2-C3-C4 34°; C3-C4-S5-H14 4°; C1-C2-C6-O7 -4°; C2-C6-O8-C9 -180°,0.053
5,C1-C2-C3-C4 -34°; C3-C4-S5-H14 154°; C1-C2-C6-O7 4°; C2-C6-O8-C9 180°,0.056

## C=C(/C=C\S)C(=O)OC

conformer,shape,ΔE (eV)
1,C1-C2-C3-C4 -27°; C3-C4-S5-H14 -167°; C1-C2-C6-O7 -174°; C2-C6-O8-C9 -180°,0.000
2,C1-C2-C3-C4 32°; C3-C4-S5-H14 165°; C1-C2-C6-O7 -1°; C2-C6-O8-C9 -180°,0.017
3,C1-C2-C3-C4 -41°; C3-C4-S5-H14 -9°; C1-C2-C6-O7 -169°; C2-C6-O8-C9 -179°,0.041
4,C1-C2-C3-C4 46°; C3-C4-S5-H14 6°; C1-C2-C6-O7 -4°; C2-C6-O8-C9 -180°,0.044